**Computed conformers (isolated molecules, atoms numbered as in the SMILES, hydrogens last, from a machine-learned potential, ±0.1 kcal/mol)**

**O=[N+]([O-])O[C@H]1CCC[C@H]1O**

conformer	shape	relative energy (kcal/mol)
1	O1-N2-O4-C5 -176°; N2-O4-C5-C6 73°; C8-C9-O10-H19 168°	0.00
2	O1-N2-O4-C5 -1°; N2-O4-C5-C6 164°; C8-C9-O10-H19 163°	0.21
3	O1-N2-O4-C5 1°; N2-O4-C5-C6 80°; C8-C9-O10-H19 65°	0.32
4	O1-N2-O4-C5 -17°; N2-O4-C5-C6 159°; C8-C9-O10-H19 50°	1.34
5	O1-N2-O4-C5 -3°; N2-O4-C5-C6 172°; C8-C9-O10-H19 -71°	1.76

**O=[N+]([O-])O[C@H]1CCC[C@@H]1O**

conformer	shape	relative energy (kcal/mol)
1	O1-N2-O4-C5 180°; N2-O4-C5-C6 176°; C8-C9-O10-H19 176°	0.00
2	O1-N2-O4-C5 -179°; N2-O4-C5-C6 77°; C8-C9-O10-H19 177°	1.72
3	O1-N2-O4-C5 -4°; N2-O4-C5-C6 170°; C8-C9-O10-H19 63°	1.77
4	O1-N2-O4-C5 -178°; N2-O4-C5-C6 75°; C8-C9-O10-H19 74°	2.38
5	O1-N2-O4-C5 -4°; N2-O4-C5-C6 169°; C8-C9-O10-H19 -30°	2.99

**CC/C=C/P(C)C**

conformer	shape	relative energy (kcal/mol)
1	C1-C2-C3-C4 0°; C3-C4-P5-C6 -130°	0.00
2	C1-C2-C3-C4 120°; C3-C4-P5-C6 -131°	0.00

**CC(=O)N[C@H]1CN(C#N)CCO1**

conformer	shape	relative energy (kcal/mol)
1	C1-C2-N4-C5 175°; C2-N4-C5-C6 82°	0.00
2	C1-C2-N4-C5 174°; C2-N4-C5-C6 76°	0.71
3	C1-C2-N4-C5 -18°; C2-N4-C5-C6 165°	0.97
4	C1-C2-N4-C5 -19°; C2-N4-C5-C6 164°	1.14
5	C1-C2-N4-C5 -168°; C2-N4-C5-C6 -53°	1.55

**FCC[C@H](F)C1CCC1**

conformer	shape	relative energy (kcal/mol)
1	F1-C2-C3-C4 -64°; C2-C3-C4-F5 -62°; C3-C4-C6-C7 65°	0.00
2	F1-C2-C3-C4 -176°; C2-C3-C4-F5 -59°; C3-C4-C6-C7 172°	0.85
3	F1-C2-C3-C4 -64°; C2-C3-C4-F5 -61°; C3-C4-C6-C7 71°	1.06
4	F1-C2-C3-C4 58°; C2-C3-C4-F5 -177°; C3-C4-C6-C7 62°	1.06
5	F1-C2-C3-C4 -65°; C2-C3-C4-F5 -63°; C3-C4-C6-C7 46°	1.65

**C=C[C@H]1CCC[C@H]2NC[C@@H](C#N)[C@]12C(C)=O**

conformer	shape	relative energy (kcal/mol)
1	C1-C2-C3-C4 7°; C10-C13-C14-C15 -90°; C2 on C3 equatorial; N8 on C7 equatorial; C10 on C13 equatorial; C14 on C13 axial; hydrogen bond N8-H···O16 2.19 Å	0.00
2	C1-C2-C3-C4 122°; C10-C13-C14-C15 47°; C2 on C3 equatorial; N8 on C7 equatorial; C10 on C13 equatorial; C14 on C13 axial	1.26
3	C1-C2-C3-C4 122°; C10-C13-C14-C15 52°; C2 on C3 equatorial; N8 on C7 equatorial; C10 on C13 equatorial; C14 on C13 axial	1.79
4	C1-C2-C3-C4 -5°; C10-C13-C14-C15 25°; C2 on C3 equatorial; N8 on C7 equatorial; C10 on C13 equatorial; C14 on C13 axial	3.03